Reaction enthalpies from bond strengths (calculated, gas phase, 298.15 K, bond dissociation enthalpies in kcal/mol, machine-learned potential, ±0.4 kcal/mol)

COCC=CO + methane, C -> CC=CCOC + water, O; broken C-O in COCC=CO 112.4, C-H in methane, C 104.7; formed C-C in CC=CCOC 101.8, O-H in water, O 118.6; ΔH 217.1 - 220.4 = -3.3 kcal/mol